Geometry and vibrations (calculated, isolated molecules, Å, at the energy minimum)

O=C1NC(=O)[C@H](C2CCC2)[C@H]1c1ccccc1, C14H15NO2:

Vibrational wavenumbers, cm⁻¹: 12, 24, 55, 79, 102, 123, 125, 155, 244, 250, 280, 333, 350, 408, 440, 489, 513, 596, 617, 627, 634, 659, 666, 698, 709, 735, 769, 785, 822, 855, 874, 899, 917, 923, 937, 957, 970, 986, 994, 1006, 1019, 1048, 1053, 1096, 1103, 1124, 1159, 1174, 1192, 1202, 1204, 1216, 1222, 1253, 1259, 1261, 1268, 1281, 1290, 1310, 1315, 1346, 1356, 1375, 1377, 1400, 1482, 1490, 1491, 1517, 1535, 1635, 1655, 1798, 1839, 3029, 3043, 3050, 3053, 3068, 3070, 3111, 3128, 3141, 3162, 3174, 3188, 3198, 3209, 3619
Zero-point energy: 7.204 eV
Entropy at 298.15 K (vibrations below 60 cm^-1 counted as 60): 507.7 J/(mol K)
Rotational constants (GHz): 0.632, 0.383, 0.277

32
O=C1NC(=O)[C@H](C2CCC2)[C@H]1c1ccccc1
H 1.871 4.392 1.835
C 0.792 -3.037 -0.784
C 1.259 3.593 1.442
C -2.232 0.873 -1.098
C -0.118 1.649 1.794
O -3.033 1.754 -0.927
C -0.347 -0.654 -0.929
H -0.577 0.936 2.467
H 0.629 -0.246 -1.206
C 0.263 2.458 -0.434
H 1.588 -2.573 -1.366
C -1.147 0.397 -0.133
H 0.653 -4.133 1.105
O -0.907 -1.644 -3.097
H 0.827 2.755 3.369
C 1.259 -3.349 0.655
C -0.328 1.529 0.423
C -0.140 -1.959 -0.190
H 1.546 -1.201 0.969
H -1.111 -2.401 0.051
H 2.310 -3.578 0.812
C 0.757 -1.948 1.070
H -1.675 -0.095 0.688
C -1.125 -0.847 -2.220
H 1.497 4.200 -0.605
C 1.051 3.484 0.070
N -2.155 0.078 -2.229
C 0.673 2.674 2.302
H -2.800 0.167 -2.998
H 0.282 -1.833 2.042
H 0.099 2.386 -1.503
H 0.340 -3.828 -1.375

O=C1NC(=O)[C@H](B(O)O)[C@H]1[C@H]1CO1, C6H8BNO5:

Vibrational wavenumbers, cm⁻¹: 46, 72, 85, 130, 134, 149, 194, 266, 346, 364, 386, 444, 519, 539, 569, 626, 633, 647, 657, 665, 751, 763, 813, 865, 894, 916, 955, 998, 1035, 1042, 1102, 1112, 1151, 1166, 1170, 1182, 1203, 1240, 1275, 1293, 1347, 1373, 1381, 1398, 1438, 1455, 1542, 1780, 1837, 3011, 3057, 3121, 3158, 3218, 3623, 3702, 3847
Zero-point energy: 4.258 eV
Entropy at 298.15 K (vibrations below 60 cm^-1 counted as 60): 448.0 J/(mol K)
Rotational constants (GHz): 0.971, 0.768, 0.520

21
O=C1NC(=O)[C@H](B(O)O)[C@H]1[C@H]1CO1
O 1.537 -1.433 -2.290
O -2.350 0.705 0.431
C 0.141 -0.572 -0.312
H -0.892 -0.785 -0.617
H 1.396 -2.256 -1.800
C 0.573 -1.793 0.461
C 0.123 0.562 0.716
H -1.217 2.039 1.620
O 1.111 0.880 -2.133
B 0.984 -0.384 -1.643
H -2.473 2.625 -0.479
C -1.140 1.386 0.758
O 0.840 -2.885 0.008
H -1.500 1.375 -1.409
C -1.870 1.729 -0.455
H 1.621 0.896 -2.946
C 0.349 -0.127 2.057
H 0.961 1.249 0.572
N 0.629 -1.460 1.795
O 0.317 0.373 3.150
H 0.861 -2.123 2.517